**Reaction thermochemistry, calculated (gas phase, 298.15 K, from a machine-learned potential, ±0.7 kcal/mol)**

{"reaction": "Sc1cccc(-c2ccccc2)c1 + ClCl = Sc1cc(-c2ccccc2)ccc1Cl + Cl", "delta_h_kcal_per_mol": -29.3}
{"reaction": "CP(C)C(=O)Cc1cccs1 + C = CCc1cccs1 + CP(C)C=O", "delta_h_kcal_per_mol": 9.4}
{"reaction": "Fc1cnnc(Cc2ccccc2)n1 + O[N+](=O)[O-] = O=[N+]([O-])c1nnc(Cc2ccccc2)nc1F + O", "delta_h_kcal_per_mol": -18.6}
{"reaction": "CS(=O)(=O)C=CC1CC1 + C=CC=C = CS(=O)(=O)C1CC=CCC1C1CC1", "delta_h_kcal_per_mol": -38.7}
{"reaction": "FC(F)(F)C1C=C1 + C = CC1C=C1 + FC(F)F", "delta_h_kcal_per_mol": 10.1}
{"reaction": "CC(=O)CC1C=CC2=CC=CC21 + BrBr = CC(=O)CC1C=CC2=CC(Br)C(Br)C21", "delta_h_kcal_per_mol": -29.2}
{"reaction": "[N-]=[N+]=CC(=O)CN + ClCl = [N-]=[N+]=CC(=O)C(N)Cl + Cl", "delta_h_kcal_per_mol": -32.8}
{"reaction": "N#CC(O)CCCl + ClCl = N#CC(O)CC(Cl)Cl + Cl", "delta_h_kcal_per_mol": -26.2}